# Electron affinities of radicals (calculated, isolated molecules, 298.15 K, machine-learned potential, ±2 kJ/mol)

radical,anion,electron affinity (kJ/mol)
C=C[CH]S(=O)(=O)NCC(C)(C)C,C=C[CH-]S(=O)(=O)NCC(C)(C)C,198.2
C=CCS(=O)(=O)[N]CC(C)(C)C,C=CCS(=O)(=O)[N-]CC(C)(C)C,291.3
Cc1nc(C[O])c[nH]1,Cc1nc(C[O-])c[nH]1,174.5
CC1=NC(CO)=C[N]1,Cc1nc(CO)c[n-]1,250.7
[NH]C1CCN(C(=O)O)C(=O)C1,[NH-]C1CCN(C(=O)O)C(=O)C1,172.2
NC1CCN(C([O])=O)C(=O)C1,NC1CCN(C(=O)[O-])C(=O)C1,343.7
NC1[CH]C(=O)N(C(=O)O)CC1,NC1[CH-]C(=O)N(C(=O)O)CC1,268.6
CSc1ccc2ccc([N]C(C)=O)nc2c1,CSc1ccc2ccc([N-]C(C)=O)nc2c1,298.9
[CH2]C(=O)Nc1ccc2ccc(SC)cc2n1,[CH2-]C(=O)Nc1ccc2ccc(SC)cc2n1,212.5
[CH2]C(=O)NC(N)C(=O)NCOC(C)=O,[CH2-]C(=O)NC(N)C(=O)NCOC(C)=O,206.2
CC(=O)[N]C(N)C(=O)NCOC(C)=O,CC(=O)[N-]C(N)C(=O)NCOC(C)=O,330.2
CC(=O)N[C](N)C(=O)NCOC(C)=O,CC(=O)N[C-](N)C(=O)NCOC(C)=O,140.8
CC(=O)NC([NH])C(=O)NCOC(C)=O,CC(=O)NC([NH-])C(=O)NCOC(C)=O,195.2
CC(=O)NC(N)C(=O)[N]COC(C)=O,CC(=O)NC(N)C(=O)[N-]COC(C)=O,339.3
[CH2]C(=O)OCNC(=O)C(N)NC(C)=O,[CH2-]C(=O)OCNC(=O)C(N)NC(C)=O,237.2
[CH2]C(=O)C1CCCC(C(C)(C)C)O1,[CH2-]C(=O)C1CCCC(C(C)(C)C)O1,187.2
[C]#CNC(=O)C1(N(C)C)CCSC(C(C)C)O1,[C-]#CNC(=O)C1(N(C)C)CCSC(C(C)C)O1,280.2
C#C[N]C(=O)C1(N(C)C)CCSC(C(C)C)O1,C#C[N-]C(=O)C1(N(C)C)CCSC(C(C)C)O1,312.7